Computed positions (Å), displacements from the relaxed shape (Å), forces (eV/Å, ±0.009) and work on the way back, half of force times distance (eV), a distorted molecule. Atoms in the order of the SMILES, hydrogens last

COC(=O)[C@H](NC(C)(C)C)C(=O)O:

atom x y z dx dy dz Fx Fy Fz work
C1 1.53 2.20 2.86 0.00 0.00 0.00 -0.02 0.02 0.02 0.00
O2 0.80 2.02 1.64 0.00 0.00 0.00 -0.02 -0.08 -0.06 0.00
C3 1.20 0.99 0.91 0.00 0.00 0.00 0.09 0.11 0.05 0.00
O4 2.04 0.19 1.24 0.00 0.00 0.00 -0.04 -0.02 -0.04 0.00
C5 0.47 0.91 -0.42 0.00 0.00 0.00 0.03 0.00 -0.37 0.00
N6 0.36 -0.44 -0.92 0.00 0.00 0.00 0.16 0.24 -0.35 0.00
C7 -0.88 -1.18 -0.57 0.00 0.00 0.00 -0.09 -0.05 -0.09 0.00
C8 -2.05 -0.59 -1.34 0.00 0.00 0.00 0.01 0.03 0.00 0.00
C9 -1.16 -1.16 0.93 0.00 0.00 0.00 0.05 0.01 0.01 0.00
C10 -0.64 -2.62 -1.03 0.00 0.00 0.00 -0.02 -0.04 -0.01 0.00
C11 1.23 1.79 -1.44 0.00 0.00 0.00 0.75 1.98 0.28 0.00
O12 1.67 2.88 -1.17 0.00 0.00 0.00 0.01 0.90 1.66 0.00
O13 1.38 1.41 -2.67 0.08 0.18 -0.02 -2.56 -6.26 -0.21 0.66
H14 1.10 3.09 3.32 0.00 0.00 0.00 0.01 -0.01 0.00 0.00
H15 2.58 2.35 2.64 0.00 0.00 0.00 0.02 0.00 -0.01 0.00
H16 1.41 1.33 3.51 0.00 0.00 0.00 0.00 0.00 0.00 0.00
H17 -0.51 1.37 -0.31 0.00 0.00 0.00 0.03 0.00 -0.03 0.00
H18 1.16 -0.96 -0.56 0.00 0.00 0.00 0.06 -0.01 -0.02 0.00
H19 -1.85 -0.61 -2.41 0.00 0.00 0.00 0.00 0.00 0.01 0.00
H20 -2.95 -1.16 -1.14 0.00 0.00 0.00 0.00 0.00 0.00 0.00
H21 -2.24 0.45 -1.05 0.00 0.00 0.00 0.00 -0.03 -0.01 0.00
H22 -1.35 -0.15 1.29 0.00 0.00 0.00 0.00 0.01 0.00 0.00
H23 -2.04 -1.77 1.16 0.00 0.00 0.00 0.01 0.01 -0.02 0.00
H24 -0.31 -1.56 1.49 0.00 0.00 0.00 -0.01 0.00 0.00 0.00
H25 0.20 -3.06 -0.50 0.00 0.00 0.00 0.00 0.00 0.00 0.00
H26 -1.53 -3.23 -0.83 0.00 0.00 0.00 0.02 0.02 -0.01 0.00
H27 -0.43 -2.65 -2.10 0.00 0.00 0.00 0.00 0.00 0.01 0.00
H28 0.91 0.34 -2.52 0.00 0.00 0.00 1.52 3.18 -0.82 0.00

Sum of the work: 0.66 eV. Energy above the relaxed shape: 0.78 eV